Calculated isomers (isolated molecules, 298.15 K)

C16H13N3O2S (±0.04 eV)

isomer: ΔH relative to the lowest isomer listed (eV)
CC(=O)c1ccc(SCc2cnccn2)c2cc(O)ncc12: 0.000
O=S(=O)(c1ccccc1)[C@@H]1CNc2cc3nccnc3cc21: 0.276
CN(c1ccccc1)c1nccc(C(=O)Oc2cccs2)n1: 0.517
O=C(Oc1ccccc1)[C@@H](Cc1ccccc1)c1nnsn1: 0.553
C=Cc1cccc(S(=O)(=O)Nc2ccc3nnccc3c2)c1: 1.612

C9H17NS2 (±0.01 eV)

CS[C@@H]1CCCN[C@H]2CCS[C@H]21: 0.000
CS[C@@H]1CCCN[C@@H]2CCS[C@@H]21: 0.033
CS[C@@H]1CCCN[C@@H]2CCS[C@H]21: 0.054
CS[C@@H]1CCCN[C@H]2CCS[C@@H]21: 0.119

C13H11NO (±0.03 eV)

C=Cc1ncccc1Oc1ccccc1: 0.000
CC#Cc1ccc(Oc2ccccc2)[nH]1: 1.111
C#CCc1ccc(Oc2ccccc2)[nH]1: 1.399

C12H12N2 (±0.01 eV)

N#C[C@@H]1CCC=C[C@H]1c1ccncc1: 0.000
N#C[C@@H]1CCC=C[C@@H]1c1ccncc1: 0.025

C10H13N7O3S (±0.04 eV)

CC(C)(CNC(=O)Nc1ccsn1)n1ncnc1[N+](=O)[O-]: 0.000
CCO[C@@H](CCc1nc(NN)ns1)Oc1nc(C#N)no1: 0.107

C11H11FS (±0.02 eV)

C=CCS/C=C/c1ccc(F)cc1: 0.000
C=C[C@@H](F)S/C=C/c1ccccc1: 0.069
C=CS[C@@H](C=C)c1ccc(F)cc1: 0.176

C4H7BN2O4 (±0.009 eV)

NC(=O)/C=N/C(=O)CB(O)O: 0.000
NC(=O)/C=N\C(=O)CB(O)O: 0.098

C6H8F3NO3 (±0.01 eV)

C/N=C(/COC(F)(F)F)C(=O)OC: 0.000
C/N=C(\COC(F)(F)F)C(=O)OC: 0.066